Computed electron affinities of radicals (gas phase, 298.15 K, from a machine-learned potential, ±0.5 kcal/mol)

radical	anion	electron affinity (kcal/mol)
CCC[N]c1ccccc1	CCC[N-]c1ccccc1	38.5
CC[N]c1cccc(-c2ccccc2)c1	CC[N-]c1cccc(-c2ccccc2)c1	41.7
CC[N]c1cccc(Br)c1	CC[N-]c1cccc(Br)c1	46.5
CC[N]c1cccc(C#N)c1	CC[N-]c1cccc(C#N)c1	52.2